# Conformers (calculated, isolated molecules, atoms numbered as in the SMILES, hydrogens last, ±0.1 kcal/mol)

## CC(=O)c1ccc([N+](=O)[O-])s1

conformer: shape | ΔE (kcal/mol)
1: C1-C2-C4-C5 0°; C6-C7-N8-O9 -180° | 0.00
2: C1-C2-C4-C5 -180°; C6-C7-N8-O9 180° | 0.66

## N#Cc1ccc(-c2cc(CO)[nH]n2)cc1

1: C5-C6-C7-C8 179°; C8-C9-C10-O11 143°; C9-C10-O11-H21 -66° | 0.00
2: C5-C6-C7-C8 7°; C8-C9-C10-O11 -167°; C9-C10-O11-H21 -171° | 0.33
3: C5-C6-C7-C8 1°; C8-C9-C10-O11 43°; C9-C10-O11-H21 52° | 1.68

## N[C@@H](C(=O)NCC(F)(F)F)[N+](=O)[O-]

1: H14-N1-C2-C3 -166°; N1-C2-C3-O4 15°; C2-C3-N5-C6 -175°; C3-N5-C6-C7 -122°; N5-C6-C7-F8 -59°; hydrogen bond N5-H···O13 2.30 Å | 0.00
2: H14-N1-C2-C3 -73°; N1-C2-C3-O4 156°; C2-C3-N5-C6 -175°; C3-N5-C6-C7 108°; N5-C6-C7-F8 59° | 0.76
3: H14-N1-C2-C3 -71°; N1-C2-C3-O4 153°; C2-C3-N5-C6 180°; C3-N5-C6-C7 -106°; N5-C6-C7-F8 -178° | 0.81

## CN(C)[C@@H]1CCC[C@H](c2ccccc2)O1

1: C1-N2-C4-C5 64°; C7-C8-C9-C10 90°; N2 on C4 equatorial; C9 on C8 equatorial | 0.00
2: C1-N2-C4-C5 63°; C7-C8-C9-C10 6°; N2 on C4 equatorial; C9 on C8 equatorial | 1.23
3: C1-N2-C4-C5 -177°; C7-C8-C9-C10 86°; N2 on C4 equatorial; C9 on C8 equatorial | 2.26
4: C1-N2-C4-C5 -71°; C7-C8-C9-C10 86°; N2 on C4 equatorial; C9 on C8 equatorial | 3.37
5: C1-N2-C4-C5 -71°; C7-C8-C9-C10 15°; N2 on C4 equatorial; C9 on C8 equatorial | 4.31

## C1CC[C@@H]2OCNCC[C@@H]2C1

1: O5 on C4 axial; C9 on C10 equatorial | 0.00
2: differs in other angles | 3.04
3: O5 on C4 equatorial; C9 on C10 axial | 4.95
4: differs in other angles | 5.67
5: differs in other angles | 6.75

## CCC(=O)O/N=C\c1ccc(C)cc1

1: C1-C2-C3-O4 0°; C2-C3-O5-N6 -1°; C3-O5-N6-C7 178°; N6-C7-C8-C9 2° | 0.00
2: C1-C2-C3-O4 0°; C2-C3-O5-N6 180°; C3-O5-N6-C7 177°; N6-C7-C8-C9 2° | 1.02
3: C1-C2-C3-O4 5°; C2-C3-O5-N6 -178°; C3-O5-N6-C7 -178°; N6-C7-C8-C9 -2° | 1.03
4: C1-C2-C3-O4 -99°; C2-C3-O5-N6 4°; C3-O5-N6-C7 -178°; N6-C7-C8-C9 178° | 1.03
5: C1-C2-C3-O4 -1°; C2-C3-O5-N6 -180°; C3-O5-N6-C7 178°; N6-C7-C8-C9 -172° | 1.05